**Computed conformers (gas phase, atoms numbered as in the SMILES, hydrogens last, from a machine-learned potential, ±0.004 eV)**

O/N=C/[C@@H]1CCO[C@@H](OC(F)(F)F)N1:

conformer: shape, relative energy (eV)
1: H15-O1-N2-C3 -178°; N2-C3-C4-C5 107°; O7-C8-O9-C10 -175°; C8-O9-C10-F11 158°; C3 on C4 equatorial; O9 on C8 axial, 0.000
2: H15-O1-N2-C3 180°; N2-C3-C4-C5 0°; O7-C8-O9-C10 -85°; C8-O9-C10-F11 -180°; C3 on C4 equatorial; O9 on C8 axial, 0.009
3: H15-O1-N2-C3 -179°; N2-C3-C4-C5 112°; O7-C8-O9-C10 -50°; C8-O9-C10-F11 -39°; hydrogen bond N14-H···N2 2.15 Å, 0.136
4: H15-O1-N2-C3 178°; N2-C3-C4-C5 133°; O7-C8-O9-C10 -91°; C8-O9-C10-F11 -65°, 0.167
5: H15-O1-N2-C3 178°; N2-C3-C4-C5 -107°; O7-C8-O9-C10 -79°; C8-O9-C10-F11 -177°, 0.174

O/N=C/[C@@H]1CCO[C@H](OC(F)(F)F)N1:

1: H15-O1-N2-C3 -180°; N2-C3-C4-C5 -4°; O7-C8-O9-C10 96°; C8-O9-C10-F11 -177°; C3 on C4 equatorial; O9 on C8 equatorial, 0.000
2: H15-O1-N2-C3 179°; N2-C3-C4-C5 -121°; O7-C8-O9-C10 97°; C8-O9-C10-F11 -55°; C3 on C4 equatorial; O9 on C8 equatorial, 0.030
3: H15-O1-N2-C3 -178°; N2-C3-C4-C5 108°; O7-C8-O9-C10 98°; C8-O9-C10-F11 -177°; C3 on C4 equatorial; O9 on C8 equatorial, 0.032
4: H15-O1-N2-C3 179°; N2-C3-C4-C5 -110°; O7-C8-O9-C10 93°; C8-O9-C10-F11 -179°; C3 on C4 equatorial; O9 on C8 equatorial, 0.050
5: H15-O1-N2-C3 -179°; N2-C3-C4-C5 113°; O7-C8-O9-C10 78°; C8-O9-C10-F11 176°, 0.056